**Conformers of C1CC[C@]23OCCC[C@@H]2CCC[C@H]3C1, computed (isolated molecules, atoms numbered as in the SMILES, hydrogens last, from a machine-learned potential, ±0.4 kJ/mol)**

conformer	shape	relative energy (kJ/mol)
1	differs in other angles	0.0
2	differs in other angles	15.1
3	differs in other angles	25.7